Computed effects of one substituent (gas phase, 298.15 K, machine-learned potential, ±0.02 eV)

Bond dissociation enthalpy

substituent,molecule,product,bond dissociation enthalpy (eV)
dimethylamino,CN(C)CCc1cccc(C#N)c1,CN(C)CCc1[c]c(C#N)ccc1 + [H],4.926
formyl,N#Cc1cccc(CCC=O)c1,N#Cc1[c]c(CCC=O)ccc1 + [H],4.942
acetyl,CC(=O)CCc1cccc(C#N)c1,CC(=O)CCc1[c]c(C#N)ccc1 + [H],4.943
carbamoyl,N#Cc1cccc(CCC(N)=O)c1,N#Cc1[c]c(CCC(N)=O)ccc1 + [H],4.944
carboxy,N#Cc1cccc(CCC(=O)O)c1,N#Cc1[c]c(CCC(=O)O)ccc1 + [H],4.947
methoxycarbonyl,COC(=O)CCc1cccc(C#N)c1,COC(=O)CCc1[c]c(C#N)ccc1 + [H],4.947
methoxy,COCCc1cccc(C#N)c1,COCCc1[c]c(C#N)ccc1 + [H],4.949
benzyl,N#Cc1cccc(CCCc2ccccc2)c1,N#Cc1[c]c(CCCc2ccccc2)ccc1 + [H],4.950
isopropyl,CC(C)CCc1cccc(C#N)c1,CC(C)CCc1[c]c(C#N)ccc1 + [H],4.951
methylsulfonyl,CS(=O)(=O)CCc1cccc(C#N)c1,CS(=O)(=O)CCc1[c]c(C#N)ccc1 + [H],4.951
methylthio,CSCCc1cccc(C#N)c1,CSCCc1[c]c(C#N)ccc1 + [H],4.953
aminomethyl,N#Cc1cccc(CCCN)c1,N#Cc1[c]c(CCCN)ccc1 + [H],4.953
fluoro,N#Cc1cccc(CCF)c1,N#Cc1[c]c(CCF)ccc1 + [H],4.954
acetamido,CC(=O)NCCc1cccc(C#N)c1,CC(=O)NCCc1[c]c(C#N)ccc1 + [H],4.954
mercapto,N#Cc1cccc(CCS)c1,N#Cc1[c]c(CCS)ccc1 + [H],4.954
amino,N#Cc1cccc(CCN)c1,N#Cc1[c]c(CCN)ccc1 + [H],4.954
phenyl,N#Cc1cccc(CCc2ccccc2)c1,N#Cc1[c]c(CCc2ccccc2)ccc1 + [H],4.955
hydroxymethyl,N#Cc1cccc(CCCO)c1,N#Cc1[c]c(CCCO)ccc1 + [H],4.956
ethyl,CCCCc1cccc(C#N)c1,CCCCc1[c]c(C#N)ccc1 + [H],4.956
nitro,N#Cc1cccc(CC[N+](=O)[O-])c1,N#Cc1[c]c(CC[N+](=O)[O-])ccc1 + [H],4.956
vinyl,C=CCCc1cccc(C#N)c1,C=CCCc1[c]c(C#N)ccc1 + [H],4.956
ethynyl,C#CCCc1cccc(C#N)c1,C#CCCc1[c]c(C#N)ccc1 + [H],4.956
cyano,N#CCCc1cccc(C#N)c1,N#CCCc1[c]c(C#N)ccc1 + [H],4.956
H,CCc1cccc(C#N)c1,CCc1[c]c(C#N)ccc1 + [H],4.957
cyclopropyl,N#Cc1cccc(CCC2CC2)c1,N#Cc1[c]c(CCC2CC2)ccc1 + [H],4.958
methyl,CCCc1cccc(C#N)c1,CCCc1[c]c(C#N)ccc1 + [H],4.958
tert-butyl,CC(C)(C)CCc1cccc(C#N)c1,CC(C)(C)CCc1[c]c(C#N)ccc1 + [H],4.958
hydroxy,N#Cc1cccc(CCO)c1,N#Cc1[c]c(CCO)ccc1 + [H],4.959
acetoxy,CC(=O)OCCc1cccc(C#N)c1,CC(=O)OCCc1[c]c(C#N)ccc1 + [H],4.962
chloro,N#Cc1cccc(CCCl)c1,N#Cc1[c]c(CCCl)ccc1 + [H],4.967
trifluoromethyl,N#Cc1cccc(CCC(F)(F)F)c1,N#Cc1[c]c(CCC(F)(F)F)ccc1 + [H],4.967
bromo,N#Cc1cccc(CCBr)c1,N#Cc1[c]c(CCBr)ccc1 + [H],4.967

substituent,molecule,product,bond dissociation enthalpy (eV)
dihydroxyboryl,CC(=O)C1=CC(B(O)O)C1,CC(=O)C1=CC(B(O)O)[CH]1 + [H],3.996
acetamido,CC(=O)NC1C=C(C(C)=O)C1,CC(=O)NC1[CH]C(C(C)=O)=C1 + [H],4.036
phenyl,CC(=O)C1=CC(c2ccccc2)C1,CC(=O)C1=CC(c2ccccc2)[CH]1 + [H],4.036
H,CC(=O)C1=CCC1,CC(=O)C1=CC[CH]1 + [H],4.039
carboxymethyl,CC(=O)C1=CC(CC(=O)O)C1,CC(=O)C1=CC(CC(=O)O)[CH]1 + [H],4.049
acetyl,CC(=O)C1=CC(C(C)=O)C1,CC(=O)C1=CC(C(C)=O)[CH]1 + [H],4.058

Hydrogenation of the C=O bond with [H][H]

substituent,molecule,product,reaction enthalpy (eV)
nitro,CS(=O)(=O)CC(=O)C[N+](=O)[O-],CS(=O)(=O)CC(O)C[N+](=O)[O-],-0.924
trifluoromethoxy,CS(=O)(=O)CC(=O)COC(F)(F)F,CS(=O)(=O)CC(O)COC(F)(F)F,-0.892
fluoro,CS(=O)(=O)CC(=O)CF,CS(=O)(=O)CC(O)CF,-0.888
cyano,CS(=O)(=O)CC(=O)CC#N,CS(=O)(=O)CC(O)CC#N,-0.886
chloro,CS(=O)(=O)CC(=O)CCl,CS(=O)(=O)CC(O)CCl,-0.876
carbamoyl,CS(=O)(=O)CC(=O)CC(N)=O,CS(=O)(=O)CC(O)CC(N)=O,-0.865
carboxy,CS(=O)(=O)CC(=O)CC(=O)O,CS(=O)(=O)CC(O)CC(=O)O,-0.853
trifluoromethyl,CS(=O)(=O)CC(=O)CC(F)(F)F,CS(=O)(=O)CC(O)CC(F)(F)F,-0.850
bromo,CS(=O)(=O)CC(=O)CBr,CS(=O)(=O)CC(O)CBr,-0.846
methoxycarbonyl,COC(=O)CC(=O)CS(C)(=O)=O,COC(=O)CC(O)CS(C)(=O)=O,-0.842
methoxy,COCC(=O)CS(C)(=O)=O,COCC(O)CS(C)(=O)=O,-0.839
acetamido,CC(=O)NCC(=O)CS(C)(=O)=O,CC(=O)NCC(O)CS(C)(=O)=O,-0.839
methylsulfonyl,CS(=O)(=O)CC(=O)CS(C)(=O)=O,CS(=O)(=O)CC(O)CS(C)(=O)=O,-0.838
nitroamino,CS(=O)(=O)CC(=O)CN[N+](=O)[O-],CS(=O)(=O)CC(O)CN[N+](=O)[O-],-0.837
peroxycarboxy,CS(=O)(=O)CC(=O)CC(=O)OO,CS(=O)(=O)CC(O)CC(=O)OO,-0.831
ethynyl,C#CCC(=O)CS(C)(=O)=O,C#CCC(O)CS(C)(=O)=O,-0.831
methylsulfonyloxy,CS(=O)(=O)CC(=O)COS(C)(=O)=O,CS(=O)(=O)CC(O)COS(C)(=O)=O,-0.830
nitrooxy,CS(=O)(=O)CC(=O)CO[N+](=O)[O-],CS(=O)(=O)CC(O)CO[N+](=O)[O-],-0.821
dimethylamino,CN(C)CC(=O)CS(C)(=O)=O,CN(C)CC(O)CS(C)(=O)=O,-0.809
amino,CS(=O)(=O)CC(=O)CN,CS(=O)(=O)CC(O)CN,-0.775
aminomethyl,CS(=O)(=O)CC(=O)CCN,CS(=O)(=O)CC(O)CCN,-0.773
acetoxy,CC(=O)OCC(=O)CS(C)(=O)=O,CC(=O)OCC(O)CS(C)(=O)=O,-0.772
mercapto,CS(=O)(=O)CC(=O)CS,CS(=O)(=O)CC(O)CS,-0.766
vinyl,C=CCC(=O)CS(C)(=O)=O,C=CCC(O)CS(C)(=O)=O,-0.764
phenyl,CS(=O)(=O)CC(=O)Cc1ccccc1,CS(=O)(=O)CC(O)Cc1ccccc1,-0.761
hydroxy,CS(=O)(=O)CC(=O)CO,CS(=O)(=O)CC(O)CO,-0.748
hydroperoxy,CS(=O)(=O)CC(=O)COO,CS(=O)(=O)CC(O)COO,-0.747
methylthio,CSCC(=O)CS(C)(=O)=O,CSCC(O)CS(C)(=O)=O,-0.739
4-aminophenyl,CS(=O)(=O)CC(=O)Cc1ccc(N)cc1,CS(=O)(=O)CC(O)Cc1ccc(N)cc1,-0.724
cyclopropyl,CS(=O)(=O)CC(=O)CC1CC1,CS(=O)(=O)CC(O)CC1CC1,-0.717
H,CC(=O)CS(C)(=O)=O,CC(O)CS(C)(=O)=O,-0.716
hydroxymethyl,CS(=O)(=O)CC(=O)CCO,CS(=O)(=O)CC(O)CCO,-0.701
isopropyl,CC(C)CC(=O)CS(C)(=O)=O,CC(C)CC(O)CS(C)(=O)=O,-0.697
methyl,CCC(=O)CS(C)(=O)=O,CCC(O)CS(C)(=O)=O,-0.697
2-hydroxyethyl,CS(=O)(=O)CC(=O)CCCO,CS(=O)(=O)CC(O)CCCO,-0.693
benzyl,CS(=O)(=O)CC(=O)CCc1ccccc1,CS(=O)(=O)CC(O)CCc1ccccc1,-0.675
ethyl,CCCC(=O)CS(C)(=O)=O,CCCC(O)CS(C)(=O)=O,-0.669
tert-butyl,CC(C)(C)CC(=O)CS(C)(=O)=O,CC(C)(C)CC(O)CS(C)(=O)=O,-0.668